Calculated positions (Å), a relaxed molecule. Atoms in the order of the SMILES, hydrogens last

## CC(C)C(O)(O)CCC#N

{"atoms": ["C", "C", "C", "C", "O", "O", "C", "C", "C", "N", "H", "H", "H", "H", "H", "H", "H", "H", "H", "H", "H", "H", "H"],
 "positions": [[-0.727, 0.299, 2.387], [-0.423, -0.563, 1.167], [-1.69, -1.273, 0.703], [0.22, 0.261, 0.043], [1.437, 0.841, 0.471], [-0.706, 1.263, -0.295], [0.594, -0.619, -1.154], [1.617, 0.01, -2.105], [1.149, 1.274, -2.67], [0.733, 2.277, -3.07], [0.17, 0.756, 2.807], [-1.435, 1.086, 2.134], [-1.165, -0.317, 3.172], [0.325, -1.31, 1.446], [-2.432, -0.546, 0.377], [-2.115, -1.848, 1.526], [-1.503, -1.964, -0.117], [1.225, 1.458, 1.176], [-0.352, 1.797, -1.014], [-0.317, -0.864, -1.696], [1.025, -1.549, -0.782], [1.823, -0.673, -2.928], [2.548, 0.203, -1.578]]}

Angles: C1–C2–C3 110°, C1–C2–C4 111°, C3–C2–C4 112°, C2–C4–O5 111°, C2–C4–O6 106°, C2–C4–C7 111°, O5–C4–O6 110°, O5–C4–C7 105°, O6–C4–C7 112°, C4–C7–C8 114°, C7–C8–C9 112°, C8–C9–N10 177°